## Conformers, calculated (gas phase, atoms numbered as in the SMILES, hydrogens last, ±0.004 eV)

### CO[C@H](C=O)/C=C\[C@@H]1CO1

{"conformer": "1", "shape": "C1-O2-C3-C4 -168°; O2-C3-C4-O5 168°; O2-C3-C6-C7 -157°; C6-C7-C8-C9 -148°", "relative_energy_ev": 0.000}
{"conformer": "2", "shape": "C1-O2-C3-C4 -72°; O2-C3-C4-O5 146°; O2-C3-C6-C7 -164°; C6-C7-C8-C9 -146°", "relative_energy_ev": 0.006}
{"conformer": "3", "shape": "C1-O2-C3-C4 -73°; O2-C3-C4-O5 -3°; O2-C3-C6-C7 -161°; C6-C7-C8-C9 68°", "relative_energy_ev": 0.048}
{"conformer": "4", "shape": "C1-O2-C3-C4 -168°; O2-C3-C4-O5 150°; O2-C3-C6-C7 27°; C6-C7-C8-C9 -141°", "relative_energy_ev": 0.049}
{"conformer": "5", "shape": "C1-O2-C3-C4 -165°; O2-C3-C4-O5 -159°; O2-C3-C6-C7 -124°; C6-C7-C8-C9 97°", "relative_energy_ev": 0.057}

### CO[C@H](C=O)/C=C/CC(C)=O

{"conformer": "1", "shape": "C1-O2-C3-C4 -168°; O2-C3-C4-O5 -155°; O2-C3-C6-C7 -127°; C6-C7-C8-C9 110°; C7-C8-C9-C10 -75°", "relative_energy_ev": 0.000}
{"conformer": "2", "shape": "C1-O2-C3-C4 -166°; O2-C3-C4-O5 -153°; O2-C3-C6-C7 -112°; C6-C7-C8-C9 -120°; C7-C8-C9-C10 -175°", "relative_energy_ev": 0.000}
{"conformer": "3", "shape": "C1-O2-C3-C4 -73°; O2-C3-C4-O5 151°; O2-C3-C6-C7 5°; C6-C7-C8-C9 114°; C7-C8-C9-C10 -80°", "relative_energy_ev": 0.020}
{"conformer": "4", "shape": "C1-O2-C3-C4 -161°; O2-C3-C4-O5 156°; O2-C3-C6-C7 14°; C6-C7-C8-C9 -127°; C7-C8-C9-C10 170°", "relative_energy_ev": 0.024}
{"conformer": "5", "shape": "C1-O2-C3-C4 -71°; O2-C3-C4-O5 -6°; O2-C3-C6-C7 -137°; C6-C7-C8-C9 126°; C7-C8-C9-C10 -176°", "relative_energy_ev": 0.042}